Calculated conformers (isolated molecules, atoms numbered as in the SMILES, hydrogens last, ±0.004 eV)

NC[C@@]1(CF)C[C@@H](NN)CC[C@H]2NCC[C@@]2(Cl)[C@H]1F:

conformer  shape                                                                                        relative energy (eV)
1          H20-N1-C2-C3 85°; N1-C2-C3-C4 -49°; C2-C3-C4-F5 -46°; C6-C7-N8-N9 63°; C7-N8-N9-H30 -87°     0.000
2          H20-N1-C2-C3 -75°; N1-C2-C3-C4 -66°; C2-C3-C4-F5 71°; C6-C7-N8-N9 -171°; C7-N8-N9-H30 89°    0.019
3          H20-N1-C2-C3 -52°; N1-C2-C3-C4 -167°; C2-C3-C4-F5 66°; C6-C7-N8-N9 65°; C7-N8-N9-H30 91°     0.073
4          H20-N1-C2-C3 -54°; N1-C2-C3-C4 70°; C2-C3-C4-F5 177°; C6-C7-N8-N9 65°; C7-N8-N9-H30 90°      0.121
5          H20-N1-C2-C3 64°; N1-C2-C3-C4 -176°; C2-C3-C4-F5 -49°; C6-C7-N8-N9 -170°; C7-N8-N9-H30 -87°  0.178

NC[C@@]1(CF)C[C@@H](NN)CC[C@H]2NCC[C@]2(Cl)[C@@H]1F:

conformer  shape                                                                                       relative energy (eV)
1          H20-N1-C2-C3 -84°; N1-C2-C3-C4 53°; C2-C3-C4-F5 46°; C6-C7-N8-N9 67°; C7-N8-N9-H30 90°      0.000
2          H20-N1-C2-C3 64°; N1-C2-C3-C4 55°; C2-C3-C4-F5 46°; C6-C7-N8-N9 67°; C7-N8-N9-H30 91°       0.095
3          H20-N1-C2-C3 -88°; N1-C2-C3-C4 58°; C2-C3-C4-F5 161°; C6-C7-N8-N9 -168°; C7-N8-N9-H30 86°   0.110
4          H20-N1-C2-C3 68°; N1-C2-C3-C4 62°; C2-C3-C4-F5 54°; C6-C7-N8-N9 -165°; C7-N8-N9-H30 30°     0.157
5          H20-N1-C2-C3 57°; N1-C2-C3-C4 -73°; C2-C3-C4-F5 163°; C6-C7-N8-N9 -168°; C7-N8-N9-H30 -84°  0.191

NCC1(CN[C@@H]2C[C@H](Cc3ccccc3)CCN2)CCCCC1:

conformer  shape                                                                                                                                                                                                      relative energy (eV)
1          H24-N1-C2-C3 176°; N1-C2-C3-C4 74°; C2-C3-C4-N5 -61°; C3-C4-N5-C6 -178°; C4-N5-C6-C7 -176°; C2 on C3 axial; C4 on C3 equatorial; N5 on C6 equatorial; C9 on C8 equatorial; hydrogen bond N1-H···N5 2.25 Å  0.000
2          H24-N1-C2-C3 -55°; N1-C2-C3-C4 56°; C2-C3-C4-N5 62°; C3-C4-N5-C6 -137°; C4-N5-C6-C7 -171°; C2 on C3 axial; C4 on C3 equatorial; N5 on C6 equatorial; C9 on C8 equatorial                                   0.015
3          H24-N1-C2-C3 163°; N1-C2-C3-C4 58°; C2-C3-C4-N5 174°; C3-C4-N5-C6 172°; C4-N5-C6-C7 -74°; C2 on C3 axial; C4 on C3 equatorial; N5 on C6 equatorial; C9 on C8 equatorial                                    0.065
4          H24-N1-C2-C3 77°; N1-C2-C3-C4 70°; C2-C3-C4-N5 -159°; C3-C4-N5-C6 -63°; C4-N5-C6-C7 -62°; C2 on C3 axial; C4 on C3 equatorial; N5 on C6 equatorial; C9 on C8 equatorial                                    0.122
5          H24-N1-C2-C3 -76°; N1-C2-C3-C4 -65°; C2-C3-C4-N5 -66°; C3-C4-N5-C6 177°; C4-N5-C6-C7 -71°                                                                                                                  0.168

NC[C@@]1(Cc2nc(O)ns2)C[C@@H](CO)CN[C@H](OC(F)F)C1:

conformer  shape                                                                                      relative energy (eV)
1          H23-N1-C2-C3 65°; N1-C2-C3-C4 -64°; C2-C3-C4-C5 174°; C3-C4-C5-N6 74°; N6-C7-O8-H29 1°     0.000
2          H23-N1-C2-C3 62°; N1-C2-C3-C4 54°; C2-C3-C4-C5 164°; C3-C4-C5-N6 -86°; N6-C7-O8-H29 179°   0.018
3          H23-N1-C2-C3 86°; N1-C2-C3-C4 51°; C2-C3-C4-C5 53°; C3-C4-C5-N6 88°; N6-C7-O8-H29 1°       0.040
4          H23-N1-C2-C3 -59°; N1-C2-C3-C4 -69°; C2-C3-C4-C5 171°; C3-C4-C5-N6 75°; N6-C7-O8-H29 179°  0.059
5          H23-N1-C2-C3 -58°; N1-C2-C3-C4 -69°; C2-C3-C4-C5 171°; C3-C4-C5-N6 75°; N6-C7-O8-H29 179°  0.090

NC[C@@]1(Cc2nc(O)ns2)C[C@H](CO)CN[C@H](OC(F)F)C1:

conformer  shape                                                                                                                       relative energy (eV)
1          H23-N1-C2-C3 81°; N1-C2-C3-C4 49°; C2-C3-C4-C5 57°; C3-C4-C5-N6 86°; N6-C7-O8-H29 180°; hydrogen bond O14-H···N6 1.99 Å     0.000
2          H23-N1-C2-C3 79°; N1-C2-C3-C4 48°; C2-C3-C4-C5 55°; C3-C4-C5-N6 85°; N6-C7-O8-H29 180°; hydrogen bond O14-H···N6 1.97 Å     0.037
3          H23-N1-C2-C3 150°; N1-C2-C3-C4 171°; C2-C3-C4-C5 60°; C3-C4-C5-N6 80°; N6-C7-O8-H29 179°; hydrogen bond O14-H···N6 1.99 Å   0.080
4          H23-N1-C2-C3 152°; N1-C2-C3-C4 77°; C2-C3-C4-C5 -57°; C3-C4-C5-N6 90°; N6-C7-O8-H29 180°; hydrogen bond N1-H···N6 2.29 Å    0.198
5          H23-N1-C2-C3 -55°; N1-C2-C3-C4 -159°; C2-C3-C4-C5 78°; C3-C4-C5-N6 95°; N6-C7-O8-H29 180°; hydrogen bond N1-H···N16 2.16 Å  0.220

NC[C@@]1(Cl)C[C@@H](NO)[C@@H](B(O)O)CN1:

conformer  shape                                                                                                                                                                                                       relative energy (eV)
1          H15-N1-C2-C3 -64°; N1-C2-C3-Cl4 -59°; C5-C6-N7-O8 -76°; C6-N7-O8-H23 129°; C6-C9-B10-O11 87°; C2 on C3 equatorial; Cl4 on C3 axial; N7 on C6 equatorial; B10 on C9 axial; hydrogen bond O11-H···N14 2.02 Å  0.000
2          H15-N1-C2-C3 -47°; N1-C2-C3-Cl4 -178°; C5-C6-N7-O8 -63°; C6-N7-O8-H23 -50°; C6-C9-B10-O11 159°; C2 on C3 equatorial; Cl4 on C3 axial; N7 on C6 equatorial; B10 on C9 axial                                  0.060
3          H15-N1-C2-C3 -41°; N1-C2-C3-Cl4 -177°; C5-C6-N7-O8 -170°; C6-N7-O8-H23 -134°; C6-C9-B10-O11 69°; C2 on C3 equatorial; Cl4 on C3 axial; N7 on C6 equatorial; B10 on C9 axial                                 0.201
4          H15-N1-C2-C3 70°; N1-C2-C3-Cl4 -61°; C5-C6-N7-O8 -69°; C6-N7-O8-H23 120°; C6-C9-B10-O11 59°; C2 on C3 equatorial; Cl4 on C3 axial; N7 on C6 equatorial; B10 on C9 axial                                     0.277
5          H15-N1-C2-C3 -53°; N1-C2-C3-Cl4 65°; C5-C6-N7-O8 59°; C6-N7-O8-H23 123°; C6-C9-B10-O11 -109°; C2 on C3 equatorial; Cl4 on C3 axial; N7 on C6 equatorial; B10 on C9 axial                                    0.305